Interaction energies of C/N=C/C#N and chloroform (ClC(Cl)Cl), N···Cl, calculated (isolated molecules, molecules kept rigid in the shapes that they have in contact, zero with the same shapes far apart, ±0.004 eV)

distance (Å)	interaction energy (eV)
3.10	-0.134
3.30	-0.202
3.50	-0.219
3.70	-0.209
3.90	-0.187
4.20	-0.148
4.50	-0.114
5.00	-0.071
5.50	-0.045
6.50	-0.020
7.50	-0.010
9.50	-0.004